Computed conformers of COC(=O)OB(O)[C@@H]1C[C@H]1[Si@](C)(CCCO)CNO (isolated molecules, atoms numbered as in the SMILES, hydrogens last, machine-learned potential, ±0.1 kcal/mol)

conformer: shape, ΔE (kcal/mol)
- 1: C1-O2-C3-O4 0°; O2-C3-O5-B6 -180°; C3-O5-B6-O7 -1°; O5-B6-O7-H23 0°; O5-B6-C8-C9 32°; hydrogen bond O7-H···O4 1.88 Å, 0.00
- 2: C1-O2-C3-O4 -1°; O2-C3-O5-B6 144°; C3-O5-B6-O7 156°; O5-B6-O7-H23 -5°; O5-B6-C8-C9 -159°, 4.46
- 3: C1-O2-C3-O4 0°; O2-C3-O5-B6 0°; C3-O5-B6-O7 0°; O5-B6-O7-H23 1°; O5-B6-C8-C9 -148°, 5.99
- 4: C1-O2-C3-O4 0°; O2-C3-O5-B6 3°; C3-O5-B6-O7 -2°; O5-B6-O7-H23 -1°; O5-B6-C8-C9 32°, 6.48